# Bonds broken and formed (calculated, gas phase, 298.15 K, bond dissociation enthalpies in kcal/mol, ±0.6 kcal/mol)

COC(=O)N1CCN(C(N)=O)CC1 + C → CC + NC(=O)N1CCN(C(=O)O)CC1: ΔH -7.9 kcal/mol
  broken: C-O in COC(=O)N1CCN(C(N)=O)CC1 85.6, C-H in C 104.7
  formed: C-C in CC 90.0, O-H in NC(=O)N1CCN(C(=O)O)CC1 108.2

COC(=O)N1CCN(C)CC1 + CCl → C + COC(=O)N1CCN(C)CC1Cl: ΔH -7.8 kcal/mol
  broken: H-C in COC(=O)N1CCN(C)CC1 94.3, C-Cl in CCl 83.6
  formed: H-C in C 104.7, C-Cl in COC(=O)N1CCN(C)CC1Cl 81.0

COC(=O)N1CCN(CN)CC1 + S → COC(=O)S + NCN1CCNCC1: ΔH 13.8 kcal/mol
  broken: C-N in COC(=O)N1CCN(CN)CC1 97.6, S-H in S 90.9
  formed: C-S in COC(=O)S 79.3, N-H in NCN1CCNCC1 95.4